Distorted molecules: calculated forces (eV/Å, ±0.009) and positions (Å); atoms in the order of the SMILES, hydrogens last

# S[C@H]1C[C@@H]1Oc1ccccc1

Energy above the relaxed shape: 0.566 eV

atom Fx Fy Fz x y z
S1 0.254 -0.524 0.054 0.153 3.514 -1.006
C2 0.711 0.621 -1.360 0.358 2.343 0.364
C3 -0.036 -0.985 0.692 -0.451 2.668 1.568
C4 -0.325 -0.380 1.021 -0.780 1.470 0.708
O5 -0.777 1.018 -0.695 -0.433 0.228 1.330
C6 1.159 -1.699 -1.761 -0.205 -0.758 0.437
C7 -1.202 2.665 1.502 0.167 -2.035 0.997
C8 -0.427 0.157 -1.853 0.496 -3.088 0.215
C9 -0.367 2.233 1.501 0.456 -2.951 -1.189
C10 0.226 -0.174 0.132 0.137 -1.720 -1.764
C11 0.737 -3.938 3.815 -0.184 -0.593 -1.001
H12 -0.082 0.185 0.407 0.444 2.682 -2.037
H13 -0.380 0.165 -0.034 1.362 1.942 0.512
H14 -0.399 0.337 -0.456 0.020 2.416 2.527
H15 0.057 0.308 0.110 -1.165 3.467 1.526
H16 0.613 -0.273 0.342 -1.701 1.502 0.105
H17 0.325 -0.203 -1.039 0.080 -2.074 2.108
H18 0.358 -0.962 0.508 0.703 -4.029 0.636
H19 0.551 -1.897 -1.332 0.715 -3.727 -1.803
H20 -0.145 -0.059 0.113 0.194 -1.612 -2.843
H21 -0.850 3.405 -1.666 -0.415 0.274 -1.427

Bond to hydrogen, length, relaxed length, force on H away from its neighbour:
S1–H12 1.356 1.340 -0.440
C2–H13 1.091 1.079 -0.415
C3–H14 1.098 1.079 -0.647
C3–H15 1.072 1.079 0.187
C4–H16 1.101 1.083 -0.708
C7–H17 1.115 1.080 -1.053
C8–H18 1.051 1.082 1.135
C9–H19 1.023 1.082 2.378
C10–H20 1.086 1.080 -0.126
C11–H21 0.993 1.079 3.884

# CC(=O)NCC(=O)OC(=O)COc1ccccc1

Energy above the relaxed shape: 0.681 eV

atom Fx Fy Fz x y z
C1 -1.825 0.870 0.620 1.844 0.107 -3.416
C2 1.630 -2.102 1.043 2.114 0.448 -1.981
O3 -0.854 1.269 -0.774 2.669 -0.392 -1.242
N4 -1.162 1.838 -0.093 1.795 1.681 -1.557
C5 -0.208 -0.257 -1.816 1.832 2.057 -0.129
C6 3.363 0.552 3.545 0.420 2.293 0.329
O7 -3.151 -0.166 -2.377 -0.571 2.294 -0.256
O8 0.214 -0.173 -0.904 0.481 2.636 1.695
C9 1.950 -3.246 -3.662 -0.635 2.383 2.476
O10 -1.778 3.479 3.950 -0.940 3.124 3.280
C11 -1.818 -0.030 0.661 -1.275 1.044 2.224
O12 1.004 0.328 -0.085 -0.372 0.147 1.693
C13 0.135 -2.132 -1.097 -0.848 -0.980 1.137
C14 -0.753 1.487 0.978 -2.141 -1.459 1.295
C15 0.266 -1.901 -1.380 -2.566 -2.625 0.729
C16 -0.498 -0.033 0.009 -1.657 -3.396 -0.041
C17 -1.670 2.417 2.238 -0.348 -2.972 -0.242
C18 -0.167 0.277 0.093 0.044 -1.765 0.377
H19 0.525 0.274 -0.301 1.042 -0.653 -3.391
H20 0.868 -0.582 -0.403 2.723 -0.249 -3.878
H21 -0.022 -0.297 -0.127 1.489 0.997 -3.945
H22 0.991 -0.800 0.914 1.156 2.239 -2.166
H23 -0.289 -0.357 0.088 2.450 2.955 0.024
H24 0.162 -0.089 0.292 2.246 1.206 0.392
H25 0.350 0.215 -0.515 -1.699 0.697 3.194
H26 0.418 -0.055 0.210 -2.138 1.212 1.546
H27 0.121 -0.051 -0.027 -2.863 -0.887 1.871
H28 0.695 0.348 0.128 -3.606 -2.978 0.817
H29 -0.205 0.113 0.139 -1.963 -4.324 -0.511
H30 1.354 -1.169 -1.172 0.336 -3.498 -0.797
H31 0.353 -0.029 -0.176 1.043 -1.385 0.272

Bond to hydrogen, length, relaxed length, force on H away from its neighbour:
C1–H19 1.105 1.089 -0.576
C1–H20 1.055 1.086 1.096
C1–H21 1.095 1.086 -0.173
N4–H22 1.044 1.005 -1.567
C5–H23 1.101 1.092 -0.441
C5–H24 1.080 1.090 0.273
C11–H25 1.114 1.092 -0.649
C11–H26 1.110 1.093 -0.461
C14–H27 1.086 1.079 -0.122
C15–H28 1.102 1.082 -0.757
C16–H29 1.084 1.080 -0.099
C17–H30 1.026 1.081 2.136
C18–H31 1.074 1.081 0.335

# CS[C@H](N)C(=O)NCN(C)C

Energy above the relaxed shape: 0.393 eV

atom Fx Fy Fz x y z
C1 -0.522 -2.028 0.071 -1.512 3.700 1.045
S2 -0.472 0.507 -0.688 -0.979 2.384 2.235
C3 0.308 1.673 -0.571 -1.598 0.901 1.342
N4 -0.853 -2.811 0.132 -1.643 -0.113 2.312
C5 -0.678 0.897 -0.243 -0.613 0.639 0.205
O6 0.137 -0.528 0.468 -0.736 1.241 -0.863
N7 1.592 0.164 -2.930 0.366 -0.196 0.538
C8 -2.188 0.190 -0.239 1.490 -0.530 -0.360
N9 0.173 -0.229 -0.851 1.379 -1.892 -0.839
C10 -0.092 -0.960 1.144 2.609 -2.252 -1.539
C11 -1.045 1.683 1.370 0.267 -2.073 -1.775
H12 0.338 1.633 0.730 -1.119 4.573 1.453
H13 0.527 0.097 0.117 -2.608 3.713 0.942
H14 0.001 -0.189 -0.366 -1.029 3.523 0.099
H15 -0.251 0.102 -0.125 -2.541 1.174 0.881
H16 0.722 1.074 0.850 -2.105 -0.956 1.876
H17 0.117 0.137 -0.269 -2.194 0.136 3.129
H18 -0.126 -1.020 2.348 0.347 -0.580 1.416
H19 1.085 0.205 0.672 2.395 -0.453 0.172
H20 0.120 -0.017 0.016 1.446 0.213 -1.166
H21 0.123 0.152 0.108 2.521 -3.294 -1.862
H22 0.057 0.764 -0.856 2.820 -1.664 -2.402
H23 0.075 -0.093 -0.058 3.445 -2.164 -0.846
H24 0.597 -0.464 -0.501 -0.661 -1.742 -1.242
H25 -0.032 -0.845 -0.257 0.177 -3.098 -2.036
H26 0.289 -0.093 -0.067 0.322 -1.437 -2.667

Bond to hydrogen, length, relaxed length, force on H away from its neighbour:
C1–H12 1.041 1.088 1.784
C1–H13 1.101 1.088 -0.534
C1–H14 1.077 1.086 0.353
C3–H15 1.085 1.093 0.297
N4–H16 1.056 1.012 -1.525
N4–H17 1.016 1.011 -0.246
N7–H18 0.958 1.007 2.562
C8–H19 1.053 1.091 1.287
C8–H20 1.097 1.096 -0.028
C10–H21 1.094 1.088 -0.186
C10–H22 1.065 1.101 1.126
C10–H23 1.089 1.090 0.013
C11–H24 1.120 1.088 -0.870
C11–H25 1.062 1.088 0.882
C11–H26 1.097 1.098 0.015

# C/C(=C/Cc1ccccc1)c1ccncc1

Energy above the relaxed shape: 0.570 eV

atom Fx Fy Fz x y z
C1 0.413 -2.955 -1.435 2.121 -0.467 2.497
C2 -0.039 0.874 0.633 0.917 -0.473 1.594
C3 -0.002 0.303 -0.075 0.243 0.681 1.440
C4 -0.058 2.074 1.391 -1.025 0.868 0.661
C5 -1.639 -0.848 0.474 -0.860 1.717 -0.582
C6 -1.455 0.997 0.634 -1.992 2.265 -1.185
C7 2.826 -1.237 0.086 -1.931 3.027 -2.342
C8 -1.743 -0.182 1.274 -0.671 3.133 -3.003
C9 1.857 0.702 -1.961 0.415 2.538 -2.406
C10 2.657 -0.945 1.097 0.318 1.839 -1.235
C11 0.168 -0.204 1.382 0.501 -1.744 0.971
C12 0.264 0.031 -0.627 0.215 -1.817 -0.363
C13 -0.384 -0.127 -1.116 -0.120 -3.056 -0.890
N14 0.276 0.055 0.620 -0.214 -4.186 -0.217
C15 -0.683 -0.259 -1.495 0.079 -4.086 1.102
C16 0.630 2.151 -0.471 0.402 -2.945 1.737
H17 -0.073 0.232 0.159 2.000 -1.189 3.307
H18 -0.452 0.355 0.330 2.996 -0.864 1.928
H19 0.262 1.816 0.754 2.364 0.471 2.859
H20 -0.226 -0.728 -0.292 0.638 1.599 1.923
H21 0.713 -0.374 -0.725 -1.763 1.385 1.350
H22 -0.482 -1.302 -0.512 -1.480 -0.052 0.440
H23 0.745 -0.279 -0.349 -2.968 2.239 -0.656
H24 -1.541 0.785 -0.639 -2.777 3.450 -2.760
H25 0.281 0.325 -0.623 -0.616 3.685 -3.907
H26 -0.973 -0.146 0.581 1.409 2.630 -2.913
H27 -1.165 0.605 -0.677 1.245 1.380 -0.774
H28 -0.156 -0.144 0.184 0.336 -0.960 -1.023
H29 0.019 -0.001 0.061 -0.336 -3.128 -1.953
H30 -0.068 -1.528 0.874 -0.009 -4.972 1.637
H31 0.026 -0.043 0.462 0.629 -2.932 2.780

Bond to hydrogen, length, relaxed length, force on H away from its neighbour:
C1–H17 1.092 1.090 -0.027
C1–H18 1.117 1.090 -0.649
C1–H19 1.034 1.088 1.972
C3–H20 1.110 1.086 -0.810
C4–H21 1.134 1.093 -1.075
C4–H22 1.050 1.090 1.458
C6–H23 1.110 1.083 -0.815
C7–H24 1.034 1.081 1.840
C8–H25 1.061 1.082 0.715
C9–H26 1.120 1.080 -1.139
C10–H27 1.132 1.082 -1.474
C12–H28 1.088 1.081 -0.242
C13–H29 1.087 1.082 -0.063
C15–H30 1.039 1.083 1.759
C16–H31 1.067 1.080 0.456